Bond dissociation enthalpy by substituent, calculated (isolated molecules, 298.15 K, ±2 kJ/mol)

| substituent | molecule | product | bond dissociation enthalpy (kJ/mol) |
| --- | --- | --- | --- |
| trimethylsilyl | COCC(CC=O)[Si](C)(C)C | COC[C](CC=O)[Si](C)(C)C + [H] | 401.9 |
| H | COCCCC=O | COC[CH]CC=O + [H] | 419.6 |
| 4-nitrophenyl | COCC(CC=O)c1ccc([N+](=O)[O-])cc1 | COC[C](CC=O)c1ccc([N+](=O)[O-])cc1 + [H] | 374.6 |
| methoxy | COCC(CC=O)OC | COC[C](CC=O)OC + [H] | 390.7 |
| 4-methoxyphenyl | COCC(CC=O)c1ccc(OC)cc1 | COC[C](CC=O)c1ccc(OC)cc1 + [H] | 371.5 |